Conformers (calculated, gas phase, atoms numbered as in the SMILES, hydrogens last, ±0.1 kcal/mol):

**CC(=O)c1cccc(CCNO)c1C(C)(C)C**

conformer: shape | ΔE (kcal/mol)
1: C1-C2-C4-C5 -68°; C7-C8-C9-C10 -97°; C8-C9-C10-N11 59°; C9-C10-N11-O12 56°; C10-N11-O12-H29 125° | 0.00
2: C1-C2-C4-C5 -106°; C7-C8-C9-C10 49°; C8-C9-C10-N11 57°; C9-C10-N11-O12 57°; C10-N11-O12-H29 124° | 0.17
3: C1-C2-C4-C5 -59°; C7-C8-C9-C10 -53°; C8-C9-C10-N11 -65°; C9-C10-N11-O12 -61°; C10-N11-O12-H29 -125° | 0.19
4: C1-C2-C4-C5 -62°; C7-C8-C9-C10 -74°; C8-C9-C10-N11 178°; C9-C10-N11-O12 -57°; C10-N11-O12-H29 -125° | 0.38
5: C1-C2-C4-C5 -56°; C7-C8-C9-C10 -51°; C8-C9-C10-N11 -53°; C9-C10-N11-O12 -70°; C10-N11-O12-H29 125° | 1.00

**CC(=O)c1cccc(N(c2ncon2)C(C)(C)C)c1**

1: C1-C2-C4-C5 -179°; C7-C8-N9-C10 114°; C8-N9-C10-N11 -27°; C8-N9-C15-C16 -88° | 0.00
2: C1-C2-C4-C5 179°; C7-C8-N9-C10 -67°; C8-N9-C10-N11 -27°; C8-N9-C15-C16 31° | 0.05
3: C1-C2-C4-C5 4°; C7-C8-N9-C10 -67°; C8-N9-C10-N11 -23°; C8-N9-C15-C16 28° | 0.17
4: C1-C2-C4-C5 4°; C7-C8-N9-C10 -73°; C8-N9-C10-N11 175°; C8-N9-C15-C16 -103° | 1.06

**CC(=O)c1cccc(NC(=O)Nc2cnn(/C=C/F)c2)c1**

1: C1-C2-C4-C5 -2°; C7-C8-N9-C10 8°; C8-N9-C10-O11 -2°; N9-C10-N12-C13 -180°; C10-N12-C13-C14 180° | 0.00
2: C1-C2-C4-C5 -6°; C7-C8-N9-C10 -133°; C8-N9-C10-O11 174°; N9-C10-N12-C13 -179°; C10-N12-C13-C14 179° | 0.41
3: C1-C2-C4-C5 180°; C7-C8-N9-C10 -164°; C8-N9-C10-O11 -3°; N9-C10-N12-C13 180°; C10-N12-C13-C14 -179° | 0.49
4: C1-C2-C4-C5 -1°; C7-C8-N9-C10 9°; C8-N9-C10-O11 -1°; N9-C10-N12-C13 179°; C10-N12-C13-C14 -177° | 0.70
5: C1-C2-C4-C5 4°; C7-C8-N9-C10 -165°; C8-N9-C10-O11 -3°; N9-C10-N12-C13 177°; C10-N12-C13-C14 -178° | 1.74

**CC(=O)c1cccc(N[C@H]2CC[C@@H]3C[C@@H]32)c1C**

1: C1-C2-C4-C5 -30°; C7-C8-N9-C10 -12°; C8-N9-C10-C11 85° | 0.00
2: C1-C2-C4-C5 -32°; C7-C8-N9-C10 -17°; C8-N9-C10-C11 179° | 0.26
3: C1-C2-C4-C5 127°; C7-C8-N9-C10 18°; C8-N9-C10-C11 65° | 1.82
4: C1-C2-C4-C5 -140°; C7-C8-N9-C10 112°; C8-N9-C10-C11 -177° | 3.76

**CC(=O)c1cccc(NN)c1C(=O)O**

1: C1-C2-C4-C5 62°; C7-C8-N9-N10 14°; C8-N9-N10-H22 101°; C8-C11-C12-O13 29°; C11-C12-O14-H24 -177°; hydrogen bond N9-H···O13 1.95 Å | 0.00
2: C1-C2-C4-C5 39°; C7-C8-N9-N10 16°; C8-N9-N10-H22 99°; C8-C11-C12-O13 42°; C11-C12-O14-H24 -178°; hydrogen bond N9-H···O13 2.01 Å | 0.25
3: C1-C2-C4-C5 68°; C7-C8-N9-N10 14°; C8-N9-N10-H22 44°; C8-C11-C12-O13 26°; C11-C12-O14-H24 -177°; hydrogen bond N9-H···O13 1.95 Å | 0.39
4: C1-C2-C4-C5 -110°; C7-C8-N9-N10 -8°; C8-N9-N10-H22 66°; C8-C11-C12-O13 13°; C11-C12-O14-H24 180°; hydrogen bond N9-H···O13 1.89 Å | 0.40
5: C1-C2-C4-C5 -43°; C7-C8-N9-N10 -16°; C8-N9-N10-H22 -42°; C8-C11-C12-O13 -41°; C11-C12-O14-H24 178°; hydrogen bond N9-H···O13 2.02 Å | 0.73

**CC(=O)c1cccc(NO)c1N[C@H](C(=O)Oc1ccno1)C(C)C**

1: C1-C2-C4-C5 14°; C7-C8-N9-O10 24°; C8-N9-O10-H32 -125°; C8-C11-N12-C13 -64°; C11-N12-C13-C14 -59°; hydrogen bond N12-H···O3 1.85 Å | 0.00
2: C1-C2-C4-C5 13°; C7-C8-N9-O10 24°; C8-N9-O10-H32 -125°; C8-C11-N12-C13 -64°; C11-N12-C13-C14 -50°; hydrogen bond N12-H···O3 1.85 Å | 0.39
3: C1-C2-C4-C5 24°; C7-C8-N9-O10 25°; C8-N9-O10-H32 -124°; C8-C11-N12-C13 -70°; C11-N12-C13-C14 -54°; hydrogen bond N12-H···O3 1.91 Å | 0.82
4: C1-C2-C4-C5 12°; C7-C8-N9-O10 120°; C8-N9-O10-H32 65°; C8-C11-N12-C13 -62°; C11-N12-C13-C14 -50°; hydrogen bond N12-H···O3 1.85 Å | 2.14
5: C1-C2-C4-C5 17°; C7-C8-N9-O10 26°; C8-N9-O10-H32 -124°; C8-C11-N12-C13 -69°; C11-N12-C13-C14 -77°; hydrogen bond N12-H···O3 1.89 Å | 6.11